## Computed bond lengths and angles of Cc1cccc(C[SiH3])c1 (gas phase, atoms numbered as in the SMILES, hydrogens last)

bond	length (Å)
C1-C2	1.503
C2:C3	1.394
C3:C4	1.390
C4:C5	1.389
C5:C6	1.395
C6-C7	1.503
C7-Si8	1.878
C6:C9	1.395
C9:C2	1.394

angle	value (degrees)
C1-C2-C3	120.9
C1-C2-C9	120.5
C3-C2-C9	118.6
C2-C3-C4	120.4
C3-C4-C5	120.3
C4-C5-C6	120.3
C5-C6-C7	120.8
C5-C6-C9	118.6
C7-C6-C9	120.6
C6-C7-Si8	111.0
C6-C9-C2	121.8